## Computed conformers (isolated molecules, atoms numbered as in the SMILES, hydrogens last, ±0.4 kJ/mol)

### C=C[C@H]1C[C@H]2CCNC[C@@H](CCO)[C@@H]2C1

conformer	shape	relative energy (kJ/mol)
1	C1-C2-C3-C4 2°; C9-C10-C11-C12 76°; C10-C11-C12-O13 -60°; C11-C12-O13-H35 57°; hydrogen bond O13-H···N8 1.91 Å	0.0
2	C1-C2-C3-C4 120°; C9-C10-C11-C12 -179°; C10-C11-C12-O13 175°; C11-C12-O13-H35 176°	15.8
3	C1-C2-C3-C4 2°; C9-C10-C11-C12 -76°; C10-C11-C12-O13 -179°; C11-C12-O13-H35 -56°	16.3
4	C1-C2-C3-C4 2°; C9-C10-C11-C12 -179°; C10-C11-C12-O13 175°; C11-C12-O13-H35 176°	18.9
5	C1-C2-C3-C4 119°; C9-C10-C11-C12 -59°; C10-C11-C12-O13 -53°; C11-C12-O13-H35 -59°	20.8

### C=C[C@H]1C[C@@H]2CCNC[C@H](CCO)[C@H]2C1

conformer	shape	relative energy (kJ/mol)
1	C1-C2-C3-C4 8°; C9-C10-C11-C12 -77°; C10-C11-C12-O13 60°; C11-C12-O13-H35 -58°; hydrogen bond O13-H···N8 1.93 Å	0.0
2	C1-C2-C3-C4 123°; C9-C10-C11-C12 176°; C10-C11-C12-O13 -174°; C11-C12-O13-H35 -58°	17.5
3	C1-C2-C3-C4 -126°; C9-C10-C11-C12 176°; C10-C11-C12-O13 -174°; C11-C12-O13-H35 -59°	20.6
4	C1-C2-C3-C4 -121°; C9-C10-C11-C12 58°; C10-C11-C12-O13 -81°; C11-C12-O13-H35 -175°	22.2
5	C1-C2-C3-C4 124°; C9-C10-C11-C12 -66°; C10-C11-C12-O13 176°; C11-C12-O13-H35 58°	24.0

### CCOCOC1CCCC1

conformer	shape	relative energy (kJ/mol)
1	C1-C2-O3-C4 -179°; C2-O3-C4-O5 66°; O3-C4-O5-C6 70°; C4-O5-C6-C7 85°	0.0
2	C1-C2-O3-C4 176°; C2-O3-C4-O5 65°; O3-C4-O5-C6 63°; C4-O5-C6-C7 68°	3.3
3	C1-C2-O3-C4 -84°; C2-O3-C4-O5 -68°; O3-C4-O5-C6 -69°; C4-O5-C6-C7 164°	4.6
4	C1-C2-O3-C4 85°; C2-O3-C4-O5 70°; O3-C4-O5-C6 70°; C4-O5-C6-C7 157°	5.5
5	C1-C2-O3-C4 85°; C2-O3-C4-O5 -79°; O3-C4-O5-C6 -77°; C4-O5-C6-C7 82°	8.8